Conformers, calculated (isolated molecules, atoms numbered as in the SMILES, hydrogens last, machine-learned potential, ±0.004 eV)

**CC(=O)[C@H]1CN(P(C)C)c2nc(Br)sc2[C@@H]1C(=O)O**

conformer: shape | ΔE (eV)
1: C1-C2-C4-C5 97°; C5-N6-P7-C8 131°; C15-C16-C17-O18 -120°; C16-C17-O19-H33 180° | 0.000
2: C1-C2-C4-C5 97°; C5-N6-P7-C8 -133°; C15-C16-C17-O18 -120°; C16-C17-O19-H33 180° | 0.002
3: C1-C2-C4-C5 96°; C5-N6-P7-C8 -127°; C15-C16-C17-O18 44°; C16-C17-O19-H33 -177° | 0.042
4: C1-C2-C4-C5 60°; C5-N6-P7-C8 -123°; C15-C16-C17-O18 -17°; C16-C17-O19-H33 5°; hydrogen bond O19-H···O3 1.83 Å | 0.129
5: C1-C2-C4-C5 48°; C5-N6-P7-C8 141°; C15-C16-C17-O18 -119°; C16-C17-O19-H33 -179° | 0.157

**COCSCC=O**

1: C1-O2-C3-S4 72°; O2-C3-S4-C5 68°; C3-S4-C5-C6 75°; S4-C5-C6-O7 -105° | 0.000
2: C1-O2-C3-S4 -73°; O2-C3-S4-C5 -68°; C3-S4-C5-C6 65°; S4-C5-C6-O7 -140° | 0.025
3: C1-O2-C3-S4 -72°; O2-C3-S4-C5 -61°; C3-S4-C5-C6 -70°; S4-C5-C6-O7 6° | 0.061
4: C1-O2-C3-S4 -171°; O2-C3-S4-C5 67°; C3-S4-C5-C6 71°; S4-C5-C6-O7 -101° | 0.062
5: C1-O2-C3-S4 -71°; O2-C3-S4-C5 -58°; C3-S4-C5-C6 80°; S4-C5-C6-O7 26° | 0.073

**Clc1cccc(CCBr)c1**

1: C5-C6-C7-C8 -89°; C6-C7-C8-Br9 179° | 0.000
2: C5-C6-C7-C8 -100°; C6-C7-C8-Br9 67° | 0.014

**CC(=O)[C@]1(NN)CC[C@H]2CCCCN[C@H]2N1**

1: C1-C2-C4-N5 47°; C2-C4-N5-N6 67°; C4-N5-N6-H21 -164° | 0.000
2: C1-C2-C4-N5 155°; C2-C4-N5-N6 -52°; C4-N5-N6-H21 88° | 0.052
3: C1-C2-C4-N5 -159°; C2-C4-N5-N6 63°; C4-N5-N6-H21 -95° | 0.079
4: C1-C2-C4-N5 -91°; C2-C4-N5-N6 77°; C4-N5-N6-H21 86° | 0.117
5: C1-C2-C4-N5 62°; C2-C4-N5-N6 173°; C4-N5-N6-H21 87° | 0.160

**CC(=O)[C@]1(NN)CC[C@H]2CCCCN[C@@H]2N1**

1: C1-C2-C4-N5 -156°; C2-C4-N5-N6 60°; C4-N5-N6-H21 153°; C2 on C4 equatorial; N5 on C4 axial; C10 on C9 equatorial; N14 on C15 equatorial | 0.000
2: C1-C2-C4-N5 -157°; C2-C4-N5-N6 60°; C4-N5-N6-H21 154°; C2 on C4 equatorial; N5 on C4 axial; C10 on C9 equatorial; N14 on C15 equatorial | 0.049
3: C1-C2-C4-N5 -158°; C2-C4-N5-N6 60°; C4-N5-N6-H21 -41°; C2 on C4 equatorial; N5 on C4 axial; C10 on C9 equatorial; N14 on C15 equatorial | 0.104
4: C1-C2-C4-N5 89°; C2-C4-N5-N6 61°; C4-N5-N6-H21 -32°; C2 on C4 equatorial; N5 on C4 axial; C10 on C9 equatorial; N14 on C15 equatorial; hydrogen bond N6-H···O3 2.22 Å | 0.140

**CC(=O)[C@]1(NN)CC[C@@H]2CCCCN[C@H]2N1**

1: C1-C2-C4-N5 -63°; C2-C4-N5-N6 171°; C4-N5-N6-H21 -101°; C2 on C4 axial; N5 on C4 equatorial; C10 on C9 equatorial; N14 on C15 equatorial | 0.000
2: C1-C2-C4-N5 -49°; C2-C4-N5-N6 -62°; C4-N5-N6-H21 157°; C2 on C4 axial; N5 on C4 equatorial; C10 on C9 equatorial; N14 on C15 equatorial | 0.002
3: C1-C2-C4-N5 -64°; C2-C4-N5-N6 -176°; C4-N5-N6-H21 -35°; C2 on C4 axial; N5 on C4 equatorial; C10 on C9 equatorial; N14 on C15 equatorial | 0.016
4: C1-C2-C4-N5 43°; C2-C4-N5-N6 175°; C4-N5-N6-H21 -98°; C2 on C4 axial; N5 on C4 equatorial; C10 on C9 equatorial; N14 on C15 equatorial | 0.064
5: C1-C2-C4-N5 132°; C2-C4-N5-N6 164°; C4-N5-N6-H21 -100°; C2 on C4 axial; N5 on C4 equatorial; C10 on C9 equatorial; N14 on C15 equatorial | 0.090